Effects of one substituent (computed, isolated molecules, 298.15 K, from a machine-learned potential, ±0.5 kcal/mol)

Bond dissociation enthalpy

substituent,molecule,product,bond dissociation enthalpy (kcal/mol)
cyano,N#Cc1ccc(CN)o1,N#Cc1[c]cc(CN)o1 + [H],120.8
chloro,NCc1ccc(Cl)o1,NCc1c[c]c(Cl)o1 + [H],121.0
methylthio,CSc1ccc(CN)o1,CSc1[c]cc(CN)o1 + [H],120.0
ethyl,CCc1ccc(CN)o1,CCc1[c]cc(CN)o1 + [H],119.6
acetoxy,CC(=O)Oc1ccc(CN)o1,CC(=O)Oc1[c]cc(CN)o1 + [H],120.9
hydroxymethyl,NCc1ccc(CO)o1,NCc1c[c]c(CO)o1 + [H],119.8
difluoromethyl,NCc1ccc(C(F)F)o1,NCc1c[c]c(C(F)F)o1 + [H],120.1
methoxycarbonyl,COC(=O)c1ccc(CN)o1,COC(=O)c1[c]cc(CN)o1 + [H],120.4

Proton affinity

substituent,molecule,product,proton affinity (kcal/mol)
ethynyl,C#Cc1ccc(C(=O)OC)nn1,C#Cc1ccc(C(=O)OC)[nH+]n1,220.9
benzyl,COC(=O)c1ccc(Cc2ccccc2)nn1,COC(=O)c1ccc(Cc2ccccc2)n[nH+]1,226.9
hydroxy,COC(=O)c1ccc(O)nn1,COC(=O)c1ccc(O)n[nH+]1,220.5
cyano,COC(=O)c1ccc(C#N)nn1,COC(=O)c1ccc(C#N)n[nH+]1,209.6
fluoro,COC(=O)c1ccc(F)nn1,COC(=O)c1ccc(F)n[nH+]1,214.6
acetyl,COC(=O)c1ccc(C(C)=O)nn1,COC(=O)c1ccc(C(C)=O)n[nH+]1,218.4
bromo,COC(=O)c1ccc(Br)nn1,COC(=O)c1ccc(Br)n[nH+]1,217.2
dimethylamino,COC(=O)c1ccc(N(C)C)nn1,COC(=O)c1ccc(N(C)C)n[nH+]1,233.7

substituent,molecule,product,proton affinity (kcal/mol)
acetamido,CC(=O)NC1CCN(N(C)C)C1,CC(=O)NC1CC[NH+](N(C)C)C1,241.2
methylthio,CSC1CCN(N(C)C)C1,CSC1CC[NH+](N(C)C)C1,232.8
acetoxy,CC(=O)OC1CCN(N(C)C)C1,CC(=O)OC1CC[NH+](N(C)C)C1,235.6
fluoro,CN(C)N1CCC(F)C1,CN(C)[NH+]1CCC(F)C1,227.4
isopropyl,CC(C)C1CCN(N(C)C)C1,CC(C)C1CC[NH+](N(C)C)C1,233.0
cyclopropyl,CN(C)N1CCC(C2CC2)C1,CN(C)[NH+]1CCC(C2CC2)C1,233.2
H,CN(C)N1CCCC1,CN(C)[NH+]1CCCC1,231.0
methoxycarbonyl,COC(=O)C1CCN(N(C)C)C1,COC(=O)C1CC[NH+](N(C)C)C1,235.8